Calculated vibrations (isolated molecules, harmonic):

**O=[N+]([O-])c1nnccc1S(=O)(=O)[C@H]1CCC[C@H]2[C@H]3COCC[C@@H]3[C@@H]21, C15H19N3O5S**

Harmonic vibrations (cm^-1): 28, 36, 59, 68, 71, 103, 114, 123, 140, 148, 186, 221, 231, 244, 264, 266, 279, 306, 324, 330, 333, 353, 376, 418, 451, 472, 481, 499, 506, 522, 569, 600, 619, 677, 691, 714, 738, 768, 776, 796, 809, 818, 838, 854, 872, 881, 886, 912, 940, 951, 966, 994, 1006, 1012, 1025, 1047, 1066, 1072, 1089, 1095, 1116, 1143, 1150, 1152, 1162, 1176, 1179, 1186, 1189, 1211, 1215, 1226, 1247, 1248, 1261, 1271, 1292, 1298, 1324, 1331, 1336, 1342, 1358, 1362, 1371, 1373, 1378, 1388, 1400, 1409, 1430, 1432, 1435, 1438, 1452, 1493, 1495, 1500, 1503, 1509, 1516, 1586, 1596, 1623, 2980, 2990, 2999, 3009, 3032, 3037, 3039, 3047, 3051, 3052, 3086, 3094, 3102, 3104, 3112, 3115, 3122, 3206, 3220
Zero-point energy: 216.6 kcal/mol
Entropy at 298.15 K (vibrations below 60 cm^-1 counted as 60): 614.6 J/(mol K)
Rotational constants (GHz): 0.293, 0.223, 0.162

**O=[N+]([O-])c1nncnc1/C=N\O, C4H3N5O3**

Harmonic vibrations (cm^-1): 69, 95, 97, 158, 177, 252, 281, 366, 372, 413, 477, 511, 576, 632, 675, 746, 768, 819, 850, 875, 924, 972, 979, 1062, 1140, 1186, 1267, 1328, 1334, 1385, 1401, 1453, 1543, 1583, 1628, 1692, 3217, 3219, 3836
Zero-point energy: 57.7 kcal/mol
Entropy at 298.15 K (vibrations below 60 cm^-1 counted as 60): 411.0 J/(mol K)
Rotational constants (GHz): 1.448, 0.995, 0.686

**O=[N+]([O-])c1nncs1, C2HN3O2S**

Harmonic vibrations (cm^-1): 60, 204, 205, 394, 484, 489, 616, 664, 748, 782, 833, 845, 917, 1061, 1176, 1256, 1377, 1424, 1486, 1616, 3244
Zero-point energy: 28.4 kcal/mol
Entropy at 298.15 K (vibrations below 60 cm^-1 counted as 60): 341.9 J/(mol K)
Rotational constants (GHz): 3.932, 1.580, 1.127